Calculated conformers (gas phase, atoms numbered as in the SMILES, hydrogens last, from a machine-learned potential, ±0.1 kcal/mol)

NCC[C@H](N)CBr

conformer: shape, relative energy (kcal/mol)
1: H8-N1-C2-C3 -60°; N1-C2-C3-C4 -57°; C2-C3-C4-N5 76°; C3-C4-N5-H15 175°; C3-C4-C6-Br7 -170°; hydrogen bond N5-H···N1 2.28 Å, 0.00
2: H8-N1-C2-C3 61°; N1-C2-C3-C4 -62°; C2-C3-C4-N5 -63°; C3-C4-N5-H15 64°; C3-C4-C6-Br7 -175°, 0.58
3: H8-N1-C2-C3 67°; N1-C2-C3-C4 75°; C2-C3-C4-N5 -65°; C3-C4-N5-H15 -68°; C3-C4-C6-Br7 65°, 0.64
4: H8-N1-C2-C3 -68°; N1-C2-C3-C4 -179°; C2-C3-C4-N5 -64°; C3-C4-N5-H15 -63°; C3-C4-C6-Br7 -178°, 0.65
5: H8-N1-C2-C3 56°; N1-C2-C3-C4 178°; C2-C3-C4-N5 -67°; C3-C4-N5-H15 173°; C3-C4-C6-Br7 64°, 0.92

C#CCC(=O)N(C)CNC(C)=O

1: C2-C3-C4-O5 -109°; C3-C4-N6-C7 -11°; C4-N6-C8-N9 67°; N6-C8-N9-C10 83°; C8-N9-C10-C11 -176°, 0.00
2: C2-C3-C4-O5 -109°; C3-C4-N6-C7 -11°; C4-N6-C8-N9 66°; N6-C8-N9-C10 83°; C8-N9-C10-C11 -175°, 0.09
3: C2-C3-C4-O5 -113°; C3-C4-N6-C7 10°; C4-N6-C8-N9 -67°; N6-C8-N9-C10 -80°; C8-N9-C10-C11 175°, 0.15
4: C2-C3-C4-O5 -1°; C3-C4-N6-C7 -12°; C4-N6-C8-N9 67°; N6-C8-N9-C10 78°; C8-N9-C10-C11 -175°, 1.66
5: C2-C3-C4-O5 2°; C3-C4-N6-C7 12°; C4-N6-C8-N9 -65°; N6-C8-N9-C10 -78°; C8-N9-C10-C11 176°, 1.70

C#C[C@]12CS[C@H](SC)N(C(F)(F)F)[C@]1(C=O)CCO[C@H](Cl)[C@H]2NC

1: S5-C6-S7-C8 70°; C6-N9-C10-F11 -143°; N9-C14-C15-O16 176°; C20-C22-N23-C24 -89°; hydrogen bond N23-H···O16 2.12 Å, 0.00
2: S5-C6-S7-C8 127°; C6-N9-C10-F11 53°; N9-C14-C15-O16 -140°; C20-C22-N23-C24 -116°, 0.19
3: S5-C6-S7-C8 76°; C6-N9-C10-F11 -125°; N9-C14-C15-O16 -58°; C20-C22-N23-C24 -159°, 2.92
4: S5-C6-S7-C8 128°; C6-N9-C10-F11 -66°; N9-C14-C15-O16 -135°; C20-C22-N23-C24 -48°, 3.64
5: S5-C6-S7-C8 57°; C6-N9-C10-F11 175°; N9-C14-C15-O16 -135°; C20-C22-N23-C24 -45°, 5.44